Geometry, computed (isolated molecules, Å, at the energy minimum)

37
C15H14N4O3S
N 0.14 -1.37 -1.28
C -0.73 2.06 2.33
C -1.50 -3.21 -1.58
H 0.29 2.40 4.24
C 2.44 0.29 -2.21
C 1.41 1.09 2.87
H 1.04 0.21 3.40
C -0.17 1.49 1.02
N 1.96 -0.60 -4.27
C 0.64 2.47 0.16
H 1.03 3.22 2.87
H 2.37 0.56 -1.16
C -1.12 0.63 0.25
C 1.61 -0.52 -2.95
H 0.59 3.52 0.47
O -1.63 0.89 -0.79
C -1.03 -2.06 -0.94
O -1.31 -0.55 0.92
H -0.22 -1.61 -3.31
S 3.62 0.88 -3.23
C -2.65 -3.82 -1.10
H -1.36 1.32 2.80
H -3.47 -1.93 1.41
C 0.53 2.30 3.18
H 0.47 2.38 -0.91
H 1.40 -0.14 1.03
C 1.20 0.87 1.38
H -0.95 -3.63 -2.41
H -1.32 2.96 2.16
O 1.89 1.85 0.57
C -1.77 -1.62 0.16
H 2.46 1.23 3.11
C -2.91 -2.29 0.56
N 3.01 0.07 -4.58
C 0.42 -1.23 -2.51
N -3.36 -3.38 -0.06
H -3.02 -4.72 -1.59
SMILES: O=C(Oc1cnccc1/N=C/c1csnn1)[C@@]12CCC[C@@H]1OC2

37
C15H14N4O3S
C 2.33 2.46 -0.68
C 1.53 1.79 1.68
H -2.75 1.67 -1.77
O -1.43 0.28 0.01
H -2.67 -2.39 -0.19
H -0.22 -1.23 2.18
N 0.25 1.80 1.65
H 1.61 -2.42 -0.24
H 2.00 1.37 2.57
H -1.33 5.39 -0.72
H -1.74 -2.29 -1.68
H -1.41 -2.55 2.04
C -2.10 2.27 -1.15
N 4.58 2.88 0.21
C -0.46 2.40 0.61
C -1.71 -2.61 -0.64
H 1.45 2.29 -1.28
O 0.59 -0.03 -0.95
C -0.56 -1.88 0.08
C -1.31 4.32 -0.56
C -0.48 3.79 0.42
C -0.51 -2.10 1.60
O 0.56 -3.05 1.47
S 3.81 2.95 -1.30
C -0.36 -0.47 -0.36
C -1.31 1.65 -0.19
C -1.31 -4.09 -0.55
H 0.71 -4.96 -0.40
C 0.21 -4.06 -0.74
H 0.46 -3.91 -1.80
C 0.65 -2.84 0.04
C 2.49 2.26 0.67
H -1.55 -4.48 0.43
H -1.82 -4.70 -1.29
N -2.11 3.59 -1.34
H 0.14 4.42 1.03
N 3.76 2.50 1.12
SMILES: O=C(Oc1cnccc1/N=C\c1csnn1)[C@@]12CCC[C@@H]1OC2

46
C16H24N4O2
C 1.06 1.08 -0.34
H -1.02 1.63 -0.56
C -0.69 1.21 1.52
H -2.03 -0.40 1.03
H 0.48 4.39 2.78
C -0.33 2.12 3.76
H 1.60 1.79 -0.97
H -2.07 3.08 3.32
C 1.35 -4.50 -5.02
C 0.31 -3.71 -3.20
O 0.84 -3.48 -0.58
C -0.09 -1.28 0.98
H -1.91 3.83 0.96
C -0.08 -1.24 -0.54
H 1.71 0.90 0.52
H 0.92 -1.13 1.37
H 0.90 0.81 2.78
H 0.55 0.04 -2.16
H -1.28 -0.52 2.60
C -0.87 4.14 1.11
H 0.50 2.36 4.44
O -0.06 -2.60 -2.46
H -0.82 5.15 0.68
C 0.29 -2.57 -1.13
H -1.03 5.27 2.92
N 1.04 -3.45 -4.26
N 0.19 -6.03 -3.62
C -0.12 -4.99 -2.86
H 1.09 3.36 0.75
C 0.93 -5.78 -4.70
C -0.60 4.31 2.61
H -1.60 1.75 1.76
H -0.71 -5.16 -1.97
H -0.98 1.41 4.28
H 0.16 3.66 -0.71
C 0.89 -0.20 -1.15
H 1.18 -6.63 -5.33
H 1.88 -0.66 -1.26
C -0.21 1.76 0.17
N -1.12 3.31 3.53
H -1.08 -1.01 -0.90
H -0.38 -2.28 1.30
C -1.08 -0.27 1.56
C 0.09 3.26 0.30
N 0.28 1.58 2.55
H 1.94 -4.31 -5.91
SMILES: O=C(Oc1cnccn1)[C@@H]1CC[C@@H]2CCCNCN[C@@H]2CC1

46
C16H24N4O2
C -0.21 1.97 0.56
H 3.31 3.71 -1.03
N -0.71 -5.08 -1.87
C -0.38 -6.37 -1.79
C 2.40 3.51 -0.46
C -0.67 -0.47 -1.48
H -2.14 1.68 -0.39
O -1.75 -3.27 -0.95
H 1.44 -0.15 -1.65
C 2.14 2.00 -0.46
H -1.15 0.32 -2.05
C -0.68 -7.13 -0.67
C -1.26 -2.37 -0.03
N 1.73 3.73 2.01
H -0.49 -1.28 -2.18
H -2.67 -0.31 1.35
H 1.89 2.77 2.26
H 2.55 1.54 0.45
H 0.94 -0.52 -0.02
C -1.66 -0.98 -0.41
H 2.69 1.55 -1.28
H -0.93 -0.38 1.51
H 0.14 -6.80 -2.64
H -0.40 -8.17 -0.62
H -1.21 3.76 0.55
N -0.26 3.44 0.63
C -1.73 -0.09 0.83
H 2.54 5.23 0.84
C -1.65 -5.33 0.31
H 3.62 3.92 1.26
O -0.56 -2.70 0.89
C -1.34 -4.58 -0.83
C 2.61 4.14 0.92
N -1.31 -6.62 0.39
C 0.66 0.04 -0.91
H 0.27 2.06 -1.50
C 0.33 3.99 1.85
C -1.64 1.41 0.55
H -2.64 -1.05 -0.89
H -2.18 1.93 1.35
H 1.59 4.01 -0.98
C 0.68 1.55 -0.62
H 0.26 1.59 1.48
H -0.17 3.61 2.76
H -2.16 -4.89 1.15
H 0.17 5.07 1.82
SMILES: O=C(Oc1cnccn1)[C@@H]1CC[C@@H]2CCCNCN[C@H]2CC1

38
C13H16N6O3
H -1.32 -2.78 -1.38
O 2.98 0.81 -0.21
H -1.35 0.95 -1.80
C 3.48 -0.13 2.47
H -0.80 -1.11 0.37
H -3.20 -2.06 0.06
C -1.71 -1.76 -1.46
H -3.74 0.02 -2.11
N 4.24 -0.96 3.16
H 4.38 -2.89 3.91
O 2.33 2.62 -1.96
H -3.78 -2.39 -1.57
C 2.24 -0.54 1.98
C 1.12 2.46 -1.47
C -3.16 -1.71 -0.98
N 0.89 3.76 -3.10
C -0.55 1.62 0.06
C -1.37 0.63 -0.76
N 2.11 3.52 -3.07
H -2.85 0.42 0.78
N 0.19 3.13 -2.12
C 2.53 -2.58 2.85
H 3.85 0.87 2.29
H -3.21 1.70 -0.37
N 1.75 -1.74 2.15
H 2.14 -3.58 3.01
C 1.87 0.93 0.20
H -0.56 1.35 1.11
C -2.82 0.68 -0.28
H 0.19 -0.84 -1.05
H -4.73 -0.25 -0.69
O 1.39 0.34 1.33
C -3.70 -0.29 -1.06
C -0.83 -0.80 -0.67
C 3.76 -2.20 3.34
H -1.68 -1.49 -2.52
N 0.86 1.69 -0.37
H -0.96 2.62 -0.05
SMILES: O=C(Oc1cnccn1)N(CC1CCCCC1)c1nnno1

26
C9H5N9O3
O -0.18 -0.05 -1.23
H 3.09 -0.74 3.75
C 0.17 0.78 -2.29
O 1.15 1.09 0.20
H -0.69 -1.52 5.17
N 1.59 -0.64 2.34
O -3.55 -1.38 0.23
N -0.59 -1.06 3.17
C 1.00 0.96 -4.36
N -1.77 -2.48 0.73
C 0.28 -0.75 2.21
N 0.15 2.91 -3.29
N 1.27 -1.14 4.64
H 1.46 0.48 -5.21
C 0.72 2.31 -4.35
N -2.60 -0.44 0.41
H -0.59 2.59 -1.39
C -0.03 -1.25 4.36
C 0.33 0.26 -0.02
H 0.95 2.94 -5.20
C -0.13 2.14 -2.25
N -2.98 -2.65 0.46
N -0.28 -0.57 0.94
C 2.02 -0.83 3.59
C -1.53 -1.12 0.70
N 0.73 0.17 -3.31
SMILES: O=C(Oc1cnccn1)N(c1ncncn1)c1nnon1